# Calculated tautomeric equilibria (isolated molecules, 298.15 K, from a machine-learned potential, ±0.3 kcal/mol)

tautomer A: tautomer B; ΔH (A to B) (kcal/mol); ΔG (A to B) (kcal/mol); B at equilibrium (%)
- CN=c1[nH]nn[nH]1: CNc1nnn[nH]1; -11.0; -10.3; >99
- CNc1nn[nH]n1: CNc1nnn[nH]1; 2.5; 2.3; 2